## Computed acidities (isolated molecules, 298.15 K, from a machine-learned potential, ±0.4 kcal/mol)

### c1nc2c(o1)NCO2

ion formed,atom,deprotonation enthalpy (kcal/mol)
c1nc2c(o1)[N-]CO2,N,351.5

### N#CC1(N)CCC1

ion formed,atom,deprotonation enthalpy (kcal/mol)
N#CC1([NH-])CCC1,N,375.4